**Computed electron affinities of radicals (isolated molecules, 298.15 K, ±2 kJ/mol)**

{"radical": "C[CH]C(=O)N(C)CN", "anion": "C[CH-]C(=O)N(C)CN", "electron_affinity_kj_per_mol": 147.5}
{"radical": "CCC(=O)N(C)C[NH]", "anion": "CCC(=O)N(C)C[NH-]", "electron_affinity_kj_per_mol": 147.3}
{"radical": "C[CH]C(=O)N(C)CS", "anion": "C[CH-]C(=O)N(C)CS", "electron_affinity_kj_per_mol": 164.2}
{"radical": "CCC(=O)N(C)C[S]", "anion": "CCC(=O)N(C)C[S-]", "electron_affinity_kj_per_mol": 249.4}
{"radical": "CC[CH]C(=O)N(C)CF", "anion": "CC[CH-]C(=O)N(C)CF", "electron_affinity_kj_per_mol": 167.4}
{"radical": "CC[CH]C(=O)N(C)CN", "anion": "CC[CH-]C(=O)N(C)CN", "electron_affinity_kj_per_mol": 145.9}
{"radical": "CCCC(=O)N(C)C[NH]", "anion": "CCCC(=O)N(C)C[NH-]", "electron_affinity_kj_per_mol": 149.0}
{"radical": "CC[CH]C(=O)N(C)CO", "anion": "CC[CH-]C(=O)N(C)CO", "electron_affinity_kj_per_mol": 174.4}
{"radical": "CCCC(=O)N(C)C[O]", "anion": "CCCC(=O)N(C)C[O-]", "electron_affinity_kj_per_mol": 253.1}